**Geometry and vibrations, computed (gas phase, Å, at the energy minimum)**

O[C@H]1CCN(C(F)(F)F)C1, C5H8F3NO:

18
O[C@H]1CCN(C(F)(F)F)C1
O -1.5097 -0.6429 1.7930
C -0.1587 -0.2878 1.5676
C 0.5955 -1.3588 0.7615
C 0.5543 -0.8695 -0.6979
N -0.3219 0.3146 -0.6338
C -0.2569 1.1653 -1.7376
F 0.9517 1.7489 -1.9155
F -0.5171 0.4969 -2.8606
F -1.1354 2.1600 -1.6203
C -0.0661 0.9352 0.6706
H -1.9460 -0.6437 0.9353
H 0.2757 -0.1191 2.5488
H 0.1053 -2.3199 0.8918
H 1.6232 -1.4530 1.1054
H 0.1382 -1.5979 -1.3872
H 1.5540 -0.5935 -1.0439
H -0.8189 1.6815 0.9053
H 0.9331 1.3836 0.7175

Harmonic vibrations (cm^-1): 53, 80, 103, 192, 224, 365, 399, 412, 434, 453, 480, 603, 617, 721, 762, 817, 859, 884, 938, 997, 1012, 1036, 1091, 1114, 1155, 1172, 1207, 1229, 1261, 1281, 1286, 1326, 1331, 1362, 1374, 1396, 1442, 1494, 1512, 1538, 3006, 3030, 3082, 3122, 3127, 3142, 3145, 3796
Zero-point energy: 368 kJ/mol
Entropy at 298.15 K (vibrations below 60 cm^-1 counted as 60): 395.7 J/(mol K)
Rotational constants (GHz): 2.515, 0.917, 0.836

O[C@H]1CCN(S)C1, C4H9NOS:

16
O[C@H]1CCN(S)C1
O 0.5206 -0.3995 2.1869
C -0.1778 -0.8373 1.0351
C -1.2543 0.1763 0.5956
C -0.6004 0.9743 -0.5456
N 0.8024 0.5409 -0.5107
S 1.7611 0.9908 -1.8213
C 0.7512 -0.8803 -0.1671
H 1.0179 0.3816 1.9238
H -0.5949 -1.8082 1.2873
H -1.5239 0.7995 1.4443
H -2.1523 -0.3311 0.2481
H -1.0514 0.7102 -1.5108
H -0.6565 2.0533 -0.4282
H 1.1015 0.3616 -2.8234
H 0.3154 -1.4730 -0.9853
H 1.7413 -1.2592 0.0711

Harmonic vibrations (cm^-1): 88, 128, 265, 297, 369, 404, 417, 437, 506, 728, 804, 840, 873, 931, 986, 997, 1013, 1049, 1089, 1112, 1165, 1197, 1237, 1262, 1280, 1319, 1324, 1350, 1376, 1440, 1491, 1500, 1525, 2544, 2958, 2975, 3078, 3114, 3120, 3131, 3136, 3791
Zero-point energy: 351 kJ/mol
Entropy at 298.15 K (vibrations below 60 cm^-1 counted as 60): 352.4 J/(mol K)
Rotational constants (GHz): 4.433, 1.473, 1.280

O[C@H]1CCNC1, C4H9NO:

15
O[C@H]1CCNC1
O -1.7135 -0.2637 -1.1538
C -0.3174 -0.0274 -1.0971
C 0.0178 1.2038 -0.2359
C 0.3756 0.6233 1.1480
N 0.0045 -0.7925 1.0297
C 0.3754 -1.1495 -0.3391
H -1.9677 -0.5225 -0.2614
H 0.0187 0.0715 -2.1256
H -0.8440 1.8657 -0.2044
H 0.8560 1.7588 -0.6534
H 1.4475 0.7496 1.3386
H -0.1716 1.0927 1.9624
H 0.4626 -1.3673 1.7223
H -0.0041 -2.1302 -0.6159
H 1.4602 -1.1123 -0.5144

Harmonic vibrations (cm^-1): 89, 244, 401, 437, 478, 616, 744, 820, 869, 883, 921, 950, 998, 1027, 1083, 1096, 1139, 1196, 1217, 1253, 1279, 1290, 1324, 1334, 1391, 1426, 1451, 1492, 1508, 1534, 2962, 2990, 3075, 3098, 3115, 3119, 3132, 3555, 3779
Zero-point energy: 355 kJ/mol
Entropy at 298.15 K (vibrations below 60 cm^-1 counted as 60): 315.9 J/(mol K)
Rotational constants (GHz): 5.534, 3.640, 2.910

OC[C@H]1CCN(C(F)(F)F)C1, C6H10F3NO:

21
OC[C@H]1CCN(C(F)(F)F)C1
O 1.6286 0.3835 -1.6495
C 1.5039 1.4371 -0.7130
C 0.2662 1.3252 0.1698
C -1.0085 1.0662 -0.6566
C -1.2864 -0.4420 -0.5317
N -0.1150 -0.9645 0.2015
C -0.3128 -2.2047 0.8150
F 0.8144 -2.6337 1.3830
F -0.7109 -3.1097 -0.0773
F -1.2477 -2.1956 1.7922
C 0.3314 0.1143 1.0947
H 1.3923 -0.4355 -1.1991
H 2.3947 1.4978 -0.0776
H 1.4481 2.3562 -1.2964
H 0.1897 2.2424 0.7540
H -1.8485 1.6366 -0.2672
H -0.8556 1.3509 -1.6945
H -2.2037 -0.6242 0.0334
H -1.3630 -0.9402 -1.4935
H -0.3493 0.2318 1.9447
H 1.3322 -0.0919 1.4683

Harmonic vibrations (cm^-1): 24, 75, 97, 142, 189, 220, 274, 353, 394, 435, 461, 496, 527, 603, 619, 719, 760, 820, 840, 860, 940, 982, 1007, 1016, 1047, 1052, 1125, 1133, 1159, 1178, 1218, 1225, 1246, 1269, 1287, 1307, 1329, 1350, 1368, 1372, 1391, 1410, 1460, 1498, 1516, 1526, 1538, 3000, 3010, 3036, 3074, 3082, 3088, 3114, 3123, 3139, 3748
Zero-point energy: 444 kJ/mol
Entropy at 298.15 K (vibrations below 60 cm^-1 counted as 60): 418.4 J/(mol K)
Rotational constants (GHz): 1.973, 0.752, 0.712

OC[C@H]1CCN(Cc2ccccc2)C1, C12H17NO:

31
OC[C@H]1CCN(Cc2ccccc2)C1
O 1.5180 -0.2684 -2.3579
C 1.1048 1.0695 -2.5684
C -0.3415 1.3155 -2.1543
C -1.3084 0.3106 -2.8231
C -1.7231 -0.6427 -1.6925
N -0.7356 -0.4060 -0.6381
C -1.1549 -0.9212 0.6551
C -0.0940 -0.7172 1.7028
C 1.1576 -1.3171 1.5556
C 2.1534 -1.1126 2.5015
C 1.9095 -0.3045 3.6094
C 0.6660 0.2940 3.7648
C -0.3297 0.0873 2.8132
C -0.5385 1.0432 -0.6636
H 0.9909 -0.6078 -1.6180
H 1.7565 1.7580 -2.0185
H 1.2221 1.2786 -3.6333
H -0.5930 2.3478 -2.3986
H -0.8001 -0.2247 -3.6225
H -2.1774 0.8092 -3.2464
H -1.7191 -1.6923 -1.9835
H -2.7308 -0.3916 -1.3294
H -1.3632 -1.9866 0.5348
H -2.0903 -0.4375 0.9789
H 1.3506 -1.9381 0.6906
H 3.1190 -1.5814 2.3758
H 2.6856 -0.1426 4.3438
H 0.4705 0.9246 4.6207
H -1.2965 0.5595 2.9323
H -1.4283 1.5663 -0.2763
H 0.3195 1.3281 -0.0549

Harmonic vibrations (cm^-1): 29, 46, 55, 101, 131, 170, 217, 275, 300, 346, 358, 407, 411, 473, 515, 591, 595, 628, 653, 712, 735, 768, 817, 834, 858, 861, 890, 931, 934, 989, 990, 993, 1007, 1012, 1019, 1023, 1049, 1049, 1102, 1124, 1134, 1165, 1173, 1177, 1197, 1202, 1233, 1239, 1253, 1257, 1288, 1311, 1325, 1333, 1348, 1353, 1365, 1374, 1398, 1414, 1487, 1491, 1495, 1500, 1508, 1524, 1530, 1534, 1634, 1655, 2932, 2942, 2950, 2994, 3057, 3061, 3071, 3079, 3088, 3090, 3126, 3171, 3177, 3187, 3197, 3208, 3623
Zero-point energy: 717 kJ/mol
Entropy at 298.15 K (vibrations below 60 cm^-1 counted as 60): 465.7 J/(mol K)
Rotational constants (GHz): 1.370, 0.411, 0.370

OC[C@H]1CCNC1, C5H11NO:

18
OC[C@H]1CCNC1
O 0.1180 2.0235 0.7623
C 0.9206 1.5625 -0.3084
C 0.6904 0.0926 -0.6374
C 0.8420 -0.8059 0.6116
C -0.5911 -1.2362 0.9693
N -1.4289 -0.2867 0.2269
C -0.7569 -0.1543 -1.0685
H -0.6878 1.4842 0.7636
H 1.9619 1.7142 -0.0184
H 0.7349 2.1621 -1.2072
H 1.3851 -0.1901 -1.4286
H 1.2935 -0.2416 1.4247
H 1.4680 -1.6723 0.4099
H -0.7661 -2.2671 0.6407
H -0.7996 -1.1749 2.0353
H -2.3812 -0.6141 0.1356
H -0.8282 -1.0696 -1.6703
H -1.1747 0.6737 -1.6410

Harmonic vibrations (cm^-1): 78, 150, 261, 292, 380, 511, 574, 654, 740, 807, 856, 891, 920, 951, 990, 1006, 1044, 1050, 1109, 1138, 1150, 1201, 1228, 1239, 1263, 1302, 1311, 1326, 1352, 1383, 1407, 1438, 1490, 1497, 1514, 1526, 1534, 2973, 2989, 2991, 3061, 3072, 3081, 3086, 3100, 3127, 3539, 3628
Zero-point energy: 432 kJ/mol
Entropy at 298.15 K (vibrations below 60 cm^-1 counted as 60): 339.1 J/(mol K)
Rotational constants (GHz): 3.992, 2.321, 2.251